## Heats of reaction, computed (isolated molecules, 298.15 K, ±0.02 eV)

reaction: heat of reaction (eV) | ΔG (eV)
- C=CCC=CCCCl + ClCl ⇌ C=CCC=CCC(Cl)Cl + Cl: -1.197 | -1.153
- C=CCC=CCCCl + C=CC=C ⇌ C=CCC1CC=CCC1CCCl: -1.691 | -0.987
- C=CCC=CCCCl + O ⇌ C=CCC=CCCO + Cl: 0.222 | 0.269
- C=CCC=CCCCl + Cl ⇌ C=CCC(Cl)CCCCl: -0.715 | -0.209
- NCCC(O)CBr + C ⇌ CCC(O)CBr + CN: 0.295 | 0.183
- NCCC(O)CBr + C ⇌ CCBr + NCCCO: 0.315 | 0.217
- NCCC(O)CBr ⇌ NCCC=CBr + O: 0.648 | 0.136
- NCCC(O)CBr + ClCl ⇌ NCCC(O)(Cl)CBr + Cl: -1.544 | -1.496
- O=C1CC(O)CN1CO ⇌ O=C1CC=CN1CO + O: 0.370 | -0.127
- O=C1CC(O)CN1CO + ClCl ⇌ O=C1CC(O)CN1C(O)Cl + Cl: -1.445 | -1.389
- O=C1CC(O)CN1CO ⇌ O=CN1CC(O)CC1=O + [H][H]: 0.388 | 0.021
- O=C1CC(O)CN1CO ⇌ O=C1C=CCN1CO + O: 0.320 | -0.172
- OB(O)PCF + ClCl ⇌ OB(O)PC(F)Cl + Cl: -1.277 | -1.254
- CN(CF)C(=O)CC=O + O ⇌ CN(CF)C(=O)CC(O)O: -0.501 | 0.028
- CN(CF)C(=O)CC=O + CO ⇌ COC(O)CC(=O)N(C)CF: -0.659 | -0.053
- CN(CF)C(=O)CC=O + [H][H] ⇌ CN(CF)C(=O)CCO: -0.938 | -0.520
- CN(CF)C(=O)CC=O + NO ⇌ CN(CF)C(=O)CC=NO + O: -0.607 | -0.522
- C=CC(=O)CC(=O)SC + O ⇌ CSC(=O)CC(=O)CCO: -0.441 | 0.043
- C=CC(=O)CC(=O)SC + Br ⇌ CSC(=O)CC(=O)CCBr: -0.687 | -0.254
- C=CC(=O)CC(=O)SC + [H][H] ⇌ CCC(=O)CC(=O)SC: -1.332 | -0.982
- C=CC(=O)CC(=O)SC + NO ⇌ C=CC(CC(=O)SC)=NO + O: -0.552 | -0.483
- CC(C)C1CCCC1 + C ⇌ CC1CCCC1 + CCC: 0.173 | 0.093
- CC(C)C1CCCC1 + ClCl ⇌ CC(C)C1(Cl)CCCC1 + Cl: -1.490 | -1.435
- CC(C)C1CCCC1 + ClCl ⇌ CC(C)C1CCCC1Cl + Cl: -1.422 | -1.370
- COC1CCCCC1N + ClCl ⇌ NC1CCCCC1OCCl + Cl: -1.415 | -1.380
- COC1CCCCC1N + ClCl ⇌ COC1CCCCC1(N)Cl + Cl: -1.548 | -1.503
- COCC(C)SC + C ⇌ CC + COCCSC: 0.205 | 0.172
- COCC(C)SC + C ⇌ CCOC + CCSC: 0.190 | 0.101
- COCC(C)SC + ClCl ⇌ CSC(C)COCCl + Cl: -1.385 | -1.348
- COCC(C)SC + OO ⇌ COCC(C)S(C)=O + O: -2.268 | -2.190
- CC(=O)CC1CCO1 + ClCl ⇌ CC(=O)CC1(Cl)CCO1 + Cl: -1.521 | -1.483
- CC(=O)CC1CCO1 + C ⇌ CC(C)=O + CC1CCO1: 0.103 | -0.005
- CC(=O)CC1CCO1 + ClCl ⇌ CC(=O)CC1OCC1Cl + Cl: -1.303 | -1.271
- CC(=O)CC1CCO1 + CN ⇌ CN=C(C)CC1CCO1 + O: -0.007 | 0.031
- NCCC=CC=O + Br ⇌ NCCC(Br)CC=O: -0.620 | -0.141
- NCCC=CC=O + Cl ⇌ NCCCC(Cl)C=O: -0.438 | 0.078
- NCCC=CC=O + ClCl ⇌ NC(Cl)CC=CC=O + Cl: -1.532 | -1.508
- NCCC=CC=O + OO ⇌ NCCC=CC(=O)O + O: -3.773 | -3.713
- O=C(CCl)NCCl + C ⇌ CCCl + O=CNCCl: 0.329 | 0.245
- O=C(CCl)NCCl + C ⇌ CC(=O)NCCl + CCl: 0.145 | 0.099
- O=C(CCl)NCCl + O ⇌ O=C(CO)NCCl + Cl: 0.165 | 0.191
- O=C(CCl)NCCl + O ⇌ O=C(CCl)NCO + Cl: 0.031 | 0.071